**Electron affinities of radicals, calculated (isolated molecules, 298.15 K, ±0.6 kcal/mol)**

| radical | anion | electron affinity (kcal/mol) |
| --- | --- | --- |
| CC(=O)NN1CC[N]CC1 | CC(=O)NN1CC[N-]CC1 | 31.0 |
| [CH2]C(=O)NN1CCN(Cc2ccccc2)CC1 | [CH2-]C(=O)NN1CCN(Cc2ccccc2)CC1 | 39.4 |
| [CH2]C(=O)NN1CCNCC1 | [CH2-]C(=O)NN1CCNCC1 | 39.5 |
| [CH2]C(=O)NN1CCN(c2ccccc2)CC1 | [CH2-]C(=O)NN1CCN(c2ccccc2)CC1 | 41.4 |
| [CH2]C(=O)NN1CCN(OC(C)=O)CC1 | [CH2-]C(=O)NN1CCN(OC(C)=O)CC1 | 42.2 |
| CC(=O)[N]N1CCNCC1 | CC(=O)[N-]N1CCNCC1 | 43.6 |
| [CH2]C(=O)NN1CCN(F)CC1 | [CH2-]C(=O)NN1CCN(F)CC1 | 44.3 |
| [CH2]C(=O)NN1CCN(NC(C)=O)CC1 | [CH2-]C(=O)NN1CCN(NC(C)=O)CC1 | 45.1 |
| CC(=O)[N]N1CCN(Cc2ccccc2)CC1 | CC(=O)[N-]N1CCN(Cc2ccccc2)CC1 | 45.4 |
| [CH2]C(=O)ON1CCN(NC(C)=O)CC1 | [CH2-]C(=O)ON1CCN(NC(C)=O)CC1 | 47.4 |
| CC(=O)[N]N1CCN(OC(C)=O)CC1 | CC(=O)[N-]N1CCN(OC(C)=O)CC1 | 48.6 |
| CC(=O)[N]N1CCN(F)CC1 | CC(=O)[N-]N1CCN(F)CC1 | 49.9 |
| CC(=O)[N]N1CCN(c2ccccc2)CC1 | CC(=O)[N-]N1CCN(c2ccccc2)CC1 | 50.9 |
| CC(=O)[N]N1CCN(NC(C)=O)CC1 | CC(=O)[N-]N1CCN(NC(C)=O)CC1 | 52.1 |